Conformers (calculated, gas phase, atoms numbered as in the SMILES, hydrogens last, ±0.004 eV):

**CS[C@@]1([N+](=O)[O-])OCC[C@@H]1[N+](=O)[O-]**

| conformer | shape | energy above the lowest (eV) |
| --- | --- | --- |
| 1 | C1-S2-C3-N4 -75°; S2-C3-N4-O5 -78°; C9-C10-N11-O12 105° | 0.000 |
| 2 | C1-S2-C3-N4 56°; S2-C3-N4-O5 96°; C9-C10-N11-O12 105° | 0.030 |
| 3 | C1-S2-C3-N4 -73°; S2-C3-N4-O5 -167°; C9-C10-N11-O12 -161° | 0.063 |
| 4 | C1-S2-C3-N4 67°; S2-C3-N4-O5 0°; C9-C10-N11-O12 -162° | 0.105 |

**CS[C@@]1([N+](=O)[O-])OCC[C@H]1[N+](=O)[O-]**

| conformer | shape | energy above the lowest (eV) |
| --- | --- | --- |
| 1 | C1-S2-C3-N4 -68°; S2-C3-N4-O5 106°; C9-C10-N11-O12 24° | 0.000 |
| 2 | C1-S2-C3-N4 62°; S2-C3-N4-O5 -76°; C9-C10-N11-O12 31° | 0.004 |
| 3 | C1-S2-C3-N4 -144°; S2-C3-N4-O5 -52°; C9-C10-N11-O12 45° | 0.036 |
| 4 | C1-S2-C3-N4 -146°; S2-C3-N4-O5 -63°; C9-C10-N11-O12 45° | 0.103 |
| 5 | C1-S2-C3-N4 -164°; S2-C3-N4-O5 -21°; C9-C10-N11-O12 -155° | 0.121 |

**CS[C@@]1([Si](C)(C)C)C[C@@H](NC(=O)C2CCC2)N(C#N)[C@H](C=O)N1**

| conformer | shape | energy above the lowest (eV) |
| --- | --- | --- |
| 1 | C1-S2-C3-Si4 74°; S2-C3-Si4-C5 64°; C8-C9-N10-C11 -153°; C9-N10-C11-O12 9°; N10-C11-C13-C14 -92° | 0.000 |
| 2 | C1-S2-C3-Si4 164°; S2-C3-Si4-C5 -72°; C8-C9-N10-C11 70°; C9-N10-C11-O12 -10°; N10-C11-C13-C14 -82° | 0.026 |
| 3 | C1-S2-C3-Si4 170°; S2-C3-Si4-C5 175°; C8-C9-N10-C11 -87°; C9-N10-C11-O12 -6°; N10-C11-C13-C14 -163°; hydrogen bond N23-H···O22 2.13 Å | 0.108 |
| 4 | C1-S2-C3-Si4 72°; S2-C3-Si4-C5 175°; C8-C9-N10-C11 -92°; C9-N10-C11-O12 3°; N10-C11-C13-C14 44° | 0.122 |
| 5 | C1-S2-C3-Si4 -62°; S2-C3-Si4-C5 76°; C8-C9-N10-C11 -81°; C9-N10-C11-O12 -4°; N10-C11-C13-C14 -119° | 0.139 |

**CS[C@@]1([Si](C)(C)C)C[C@H](NC(=O)C2CCC2)N(C#N)[C@H](C=O)N1**

| conformer | shape | energy above the lowest (eV) |
| --- | --- | --- |
| 1 | C1-S2-C3-Si4 85°; S2-C3-Si4-C5 60°; C8-C9-N10-C11 136°; C9-N10-C11-O12 -9°; N10-C11-C13-C14 164° | 0.000 |
| 2 | C1-S2-C3-Si4 81°; S2-C3-Si4-C5 -172°; C8-C9-N10-C11 142°; C9-N10-C11-O12 -12°; N10-C11-C13-C14 164° | 0.000 |
| 3 | C1-S2-C3-Si4 -91°; S2-C3-Si4-C5 -59°; C8-C9-N10-C11 90°; C9-N10-C11-O12 1°; N10-C11-C13-C14 155° | 0.062 |
| 4 | C1-S2-C3-Si4 83°; S2-C3-Si4-C5 -52°; C8-C9-N10-C11 142°; C9-N10-C11-O12 -13°; N10-C11-C13-C14 159° | 0.075 |
| 5 | C1-S2-C3-Si4 -93°; S2-C3-Si4-C5 -57°; C8-C9-N10-C11 103°; C9-N10-C11-O12 -9°; N10-C11-C13-C14 159° | 0.086 |

**CS[C@@]12C[C@@H](C#N)C[C@@H](Cl)N[C@@H]1CCOCO2**

| conformer | shape | energy above the lowest (eV) |
| --- | --- | --- |
| 1 | C1-S2-C3-C4 56° | 0.000 |
| 2 | C1-S2-C3-C4 -71° | 0.072 |
| 3 | C1-S2-C3-C4 51° | 0.120 |
| 4 | C1-S2-C3-C4 56° | 0.123 |
| 5 | C1-S2-C3-C4 52° | 0.169 |

**CS[C@@]12C[C@@H](C#N)C[C@H](Cl)N[C@@H]1CCOCO2**

| conformer | shape | energy above the lowest (eV) |
| --- | --- | --- |
| 1 | C1-S2-C3-C4 51° | 0.000 |
| 2 | C1-S2-C3-C4 64° | 0.047 |
| 3 | C1-S2-C3-C4 -69° | 0.155 |
| 4 | C1-S2-C3-C4 -76°; hydrogen bond N11-H···O17 2.22 Å | 0.175 |